Calculated conformers (isolated molecules, atoms numbered as in the SMILES, hydrogens last, ±0.4 kJ/mol)

NC[C@@H](Br)C[N+](=O)[O-]:

conformer,shape,energy above the lowest (kJ/mol)
1,H9-N1-C2-C3 -165°; N1-C2-C3-Br4 -65°; C2-C3-C5-N6 65°; C3-C5-N6-O7 -155°,0.00
2,H9-N1-C2-C3 55°; N1-C2-C3-Br4 -65°; C2-C3-C5-N6 57°; C3-C5-N6-O7 74°,2.67
3,H9-N1-C2-C3 -58°; N1-C2-C3-Br4 63°; C2-C3-C5-N6 64°; C3-C5-N6-O7 45°,4.39
4,H9-N1-C2-C3 170°; N1-C2-C3-Br4 65°; C2-C3-C5-N6 62°; C3-C5-N6-O7 65°,4.79
5,H9-N1-C2-C3 -93°; N1-C2-C3-Br4 -69°; C2-C3-C5-N6 59°; C3-C5-N6-O7 79°,5.20

15
NC[C@@H](Br)C[N+](=O)[O-] conformer 1, 0.00 kJ/mol
N 0.9762 -1.5229 0.4422
C -0.4057 -1.0741 0.5191
C -0.4792 0.4327 0.6858
Br 0.2910 0.9382 2.4133
C 0.3001 1.2059 -0.3553
N -0.2856 1.0177 -1.7247
O 0.4684 1.1696 -2.6682
O -1.4783 0.7577 -1.8064
H 1.0211 -2.4710 0.0983
H 1.4018 -1.5137 1.3597
H -0.9879 -1.5349 1.3219
H -0.9005 -1.3148 -0.4230
H -1.5110 0.7624 0.7304
H 1.3287 0.8706 -0.4210
H 0.2610 2.2766 -0.1721

15
NC[C@@H](Br)C[N+](=O)[O-] conformer 2, 2.67 kJ/mol
N -1.4113 -1.3534 0.2781
C -0.6149 -0.4435 1.0692
C 0.7879 -0.1188 0.5564
Br 1.8984 -1.7219 0.5715
C 0.8269 0.4025 -0.8690
N -0.0321 1.6247 -0.9437
O 0.4082 2.6411 -0.4313
O -1.1303 1.5120 -1.4689
H -0.9249 -2.2246 0.1160
H -1.6655 -0.9501 -0.6127
H -0.5141 -0.8399 2.0786
H -1.1575 0.5012 1.1545
H 1.2844 0.5804 1.2245
H 1.8296 0.7042 -1.1522
H 0.4151 -0.3138 -1.5709

15
NC[C@@H](Br)C[N+](=O)[O-] conformer 3, 4.39 kJ/mol
N 0.0808 0.7486 -2.2914
C 0.1202 -0.1161 -1.1329
C -0.4916 0.4420 0.1468
Br -2.3995 0.7602 -0.1112
C -0.3780 -0.5079 1.3212
N 1.0643 -0.7340 1.6686
O 1.7869 0.2511 1.7065
O 1.4124 -1.8776 1.9044
H -0.8731 1.0018 -2.5130
H 0.5909 1.6048 -2.1220
H 1.1659 -0.3506 -0.9190
H -0.3780 -1.0557 -1.3766
H -0.0697 1.4109 0.3965
H -0.8336 -0.0926 2.2164
H -0.7980 -1.4850 1.1056

15
NC[C@@H](Br)C[N+](=O)[O-] conformer 4, 4.79 kJ/mol
N -1.7281 -0.6712 -1.4017
C -0.6137 0.0948 -0.8715
C 0.1043 -0.6949 0.2024
Br 0.9134 -2.2935 -0.5734
C 1.2384 0.0730 0.8532
N 0.6784 1.2886 1.5261
O -0.0760 1.0949 2.4664
O 0.9910 2.3804 1.0790
H -2.2986 -0.0920 -2.0010
H -1.3876 -1.4413 -1.9626
H -1.0181 0.9930 -0.3986
H 0.1191 0.4188 -1.6200
H -0.5998 -1.0601 0.9438
H 1.7144 -0.5150 1.6314
H 1.9628 0.4244 0.1264

NC[C@@H](Br)Cc1ccc(F)cc1:

conformer,shape,energy above the lowest (kJ/mol)
1,H13-N1-C2-C3 -176°; N1-C2-C3-Br4 -67°; C2-C3-C5-C6 63°; C3-C5-C6-C7 -95°,0.00
2,H13-N1-C2-C3 61°; N1-C2-C3-Br4 62°; C2-C3-C5-C6 67°; C3-C5-C6-C7 -104°,4.10
3,H13-N1-C2-C3 -60°; N1-C2-C3-Br4 60°; C2-C3-C5-C6 172°; C3-C5-C6-C7 101°,4.80
4,H13-N1-C2-C3 174°; N1-C2-C3-Br4 65°; C2-C3-C5-C6 173°; C3-C5-C6-C7 105°,5.11
5,H13-N1-C2-C3 -74°; N1-C2-C3-Br4 176°; C2-C3-C5-C6 -55°; C3-C5-C6-C7 -92°,5.89

NC[C@@H](Br)Cc1ccc(N)cc1:

conformer,shape,energy above the lowest (kJ/mol)
1,H13-N1-C2-C3 68°; N1-C2-C3-Br4 -67°; C2-C3-C5-C6 64°; C3-C5-C6-C7 82°; C8-C9-N10-H22 27°,0.00
2,H13-N1-C2-C3 62°; N1-C2-C3-Br4 62°; C2-C3-C5-C6 67°; C3-C5-C6-C7 75°; C8-C9-N10-H22 27°,2.61
3,H13-N1-C2-C3 58°; N1-C2-C3-Br4 60°; C2-C3-C5-C6 172°; C3-C5-C6-C7 101°; C8-C9-N10-H22 -156°,4.66
4,H13-N1-C2-C3 -67°; N1-C2-C3-Br4 65°; C2-C3-C5-C6 172°; C3-C5-C6-C7 104°; C8-C9-N10-H22 27°,5.64
5,H13-N1-C2-C3 58°; N1-C2-C3-Br4 -64°; C2-C3-C5-C6 170°; C3-C5-C6-C7 -79°; C8-C9-N10-H22 -157°,6.66

NC[C@@H](C=O)Cc1ccco1:

conformer,shape,energy above the lowest (kJ/mol)
1,H12-N1-C2-C3 -166°; N1-C2-C3-C4 -65°; C2-C3-C4-O5 -4°; C2-C3-C6-C7 173°; C3-C6-C7-C8 120°,0.00
2,H12-N1-C2-C3 -75°; N1-C2-C3-C4 -63°; C2-C3-C4-O5 138°; C2-C3-C6-C7 53°; C3-C6-C7-C8 -121°,0.05
3,H12-N1-C2-C3 77°; N1-C2-C3-C4 173°; C2-C3-C4-O5 136°; C2-C3-C6-C7 -50°; C3-C6-C7-C8 -87°,0.79
4,H12-N1-C2-C3 171°; N1-C2-C3-C4 68°; C2-C3-C4-O5 -7°; C2-C3-C6-C7 -58°; C3-C6-C7-C8 115°,1.33
5,H12-N1-C2-C3 -54°; N1-C2-C3-C4 175°; C2-C3-C4-O5 134°; C2-C3-C6-C7 -49°; C3-C6-C7-C8 -87°,3.24